**Isomers (computed, gas phase, 298.15 K)**

C3H9NS2 (±0.3 kcal/mol)

isomer: enthalpy above the lowest of these (kcal/mol)
CSSCCN: 0.0
NCCSCS: 6.1

C11H25N2OP (±0.2 kcal/mol)

CCO[C@@H]1CC[C@]1(CN)[P@](C)CN(C)C: 0.0
CCO[C@@H]1CC[C@@]1(CN)[P@](C)CN(C)C: 0.8
CCO[C@@H]1CC[C@@]1(CN)[P@@](C)CN(C)C: 0.8
CCO[C@@H]1CC[C@]1(CN)[P@@](C)CN(C)C: 1.8

C9H9N (±0.5 kcal/mol)

Cc1c[nH]c2ccccc12: 0.0
CC=C=Cc1ccncc1: 43.5
C1=N[C@@H]1Cc1ccccc1: 52.9
C#Cc1ccc(C2CC2)[nH]1: 67.2

C18H29NO3 (±0.3 kcal/mol)

CC(=O)N[C@@]1(/C=C/[C@]23CCCCC[C@@H]2COCC3)CCOC1: 0.0
CC(=O)N[C@@]1(/C=C/[C@@]23CCCCC[C@H]2COCC3)CCOC1: 0.4
CC(=O)N[C@@]1(/C=C/[C@]23CCCCC[C@H]2COCC3)CCOC1: 1.3
CC(=O)N[C@@]1(/C=C/[C@@]23CCCCC[C@@H]2COCC3)CCOC1: 2.5

C13H27N3O3 (±0.3 kcal/mol)

CN[C@@]12CCC[C@H](CO)[C@@]1(O)NC[C@@H]2NOC(C)C: 0.0
CN[C@@]12CCC[C@@H](CO)[C@]1(O)NC[C@@H]2NOC(C)C: 2.0
CN[C@@]12CCC[C@H](CO)[C@@]1(O)NC[C@H]2NOC(C)C: 3.3
CN[C@@]12CCC[C@@H](CO)[C@@]1(O)NC[C@H]2NOC(C)C: 8.3

C14H31FN4O2SSi (±0.3 kcal/mol)

C[Si](C)(CN)[C@@]1(F)CC[C@@H](CN[C@@H]2CCCCN2)[C@@H]1S(N)(=O)=O: 0.0
C[Si](C)(CN)[C@@]1(F)CC[C@@H](CN[C@H]2CCCCN2)[C@@H]1S(N)(=O)=O: 1.5
C[Si](C)(CN)[C@@]1(F)CC[C@@H](CN[C@@H]2CCCCN2)[C@H]1S(N)(=O)=O: 1.7
C[Si](C)(CN)[C@@]1(F)CC[C@@H](CN[C@H]2CCCCN2)[C@H]1S(N)(=O)=O: 3.0

C15H25N3OS (±0.3 kcal/mol)

CS[C@@H]1[C@@H](OCc2cnccn2)C[C@@H](C)C[C@H]1N(C)C: 0.0
CS[C@@H]1[C@@H](OCc2cnccn2)C[C@@H](C)C[C@@H]1N(C)C: 1.4
CS[C@@H]1[C@@H](OCc2cnccn2)C[C@H](C)C[C@H]1N(C)C: 1.6
CS[C@@H]1[C@H](OCc2cnccn2)C[C@@H](C)C[C@@H]1N(C)C: 2.4

C10H21NS (±0.2 kcal/mol)

CC[C@@H]1CC[C@](S)(C(C)(C)C)N1: 0.0
CC[C@@H]1CC[C@@](S)(C(C)(C)C)N1: 0.7